**Vibrations (calculated, isolated molecules, harmonic)**

COC[Si](C)(C)n1ncc(CCO)c1O, C9H18N2O3Si

Vibrational wavenumbers, cm⁻¹: 21, 41, 53, 61, 70, 80, 114, 139, 144, 156, 178, 195, 196, 230, 232, 242, 251, 258, 300, 324, 352, 373, 441, 487, 518, 652, 657, 674, 695, 698, 715, 726, 741, 775, 782, 833, 874, 875, 876, 877, 956, 961, 1014, 1051, 1100, 1131, 1157, 1166, 1183, 1210, 1223, 1236, 1260, 1262, 1286, 1290, 1311, 1324, 1331, 1359, 1421, 1448, 1458, 1461, 1464, 1466, 1468, 1473, 1477, 1485, 1497, 1515, 1523, 1565, 1645, 2989, 2995, 3029, 3030, 3032, 3034, 3035, 3052, 3080, 3088, 3121, 3122, 3124, 3128, 3131, 3224, 3587, 3857
Zero-point energy: 716.2 kJ/mol
Entropy at 298.15 K (vibrations below 60 cm^-1 counted as 60): 584.7 J/(mol K)
Rotational constants (GHz): 1.216, 0.262, 0.237

C=CC(=C)COC, C6H10O

Vibrational wavenumbers, cm⁻¹: 59, 120, 151, 183, 234, 323, 389, 412, 473, 577, 687, 780, 819, 924, 940, 950, 982, 1017, 1020, 1085, 1152, 1186, 1224, 1311, 1328, 1356, 1392, 1432, 1469, 1482, 1496, 1500, 1515, 1644, 1691, 2998, 3003, 3064, 3089, 3143, 3143, 3149, 3162, 3234, 3254
Zero-point energy: 386.0 kJ/mol
Entropy at 298.15 K (vibrations below 60 cm^-1 counted as 60): 367.7 J/(mol K)
Rotational constants (GHz): 3.288, 2.302, 1.654